Electron affinities of radicals (computed, gas phase, 298.15 K, machine-learned potential, ±0.5 kcal/mol)

radical	anion	electron affinity (kcal/mol)
[CH2]C(=O)C1C=CCCC1	[CH2-]C(=O)C1C=CCCC1	44.5
CC(=O)[C]1C=CCCC1	CC(=O)[C-]1C=CCCC1	37.2
[CH2]C(=O)C1C=CCCC1C(C)=O	[CH2-]C(=O)C1C=CCCC1C(C)=O	50.2
CC(=O)[C]1C=CCCC1C(C)=O	CC(=O)[C-]1C=CCCC1C(C)=O	42.2
CC(=O)[C]1CCC=CC1C(C)=O	CC(=O)[C-]1CCC=CC1C(C)=O	40.9
[CH2]C(=O)C1CCC=CC1C(C)=O	[CH2-]C(=O)C1CCC=CC1C(C)=O	52.3